**Computed bonds broken and formed (isolated molecules, 298.15 K, bond dissociation enthalpies in kJ/mol, ±2 kJ/mol)**

O=c1ccn(CO)cc1 + ClCl → Cl + O=c1ccn(CO)cc1Cl; broken H-C in O=c1ccn(CO)cc1 477.8, Cl-Cl in ClCl 242.0; formed H-Cl in Cl 431.1, C-Cl in O=c1ccn(CO)cc1Cl 408.5; ΔH 719.8 - 839.6 = -119.8 kJ/mol